**Conformers (computed, gas phase, atoms numbered as in the SMILES, hydrogens last, machine-learned potential, ±0.4 kJ/mol)**

COCC(CO)(OC)OC:

| conformer | shape | ΔE (kJ/mol) |
| --- | --- | --- |
| 1 | C1-O2-C3-C4 178°; O2-C3-C4-C5 -64°; C3-C4-C5-O6 -65°; C4-C5-O6-H18 167°; C3-C4-O7-C8 171° | 0.0 |
| 2 | C1-O2-C3-C4 -178°; O2-C3-C4-C5 53°; C3-C4-C5-O6 60°; C4-C5-O6-H18 55°; C3-C4-O7-C8 178° | 1.5 |
| 3 | C1-O2-C3-C4 94°; O2-C3-C4-C5 56°; C3-C4-C5-O6 62°; C4-C5-O6-H18 54°; C3-C4-O7-C8 178° | 3.1 |
| 4 | C1-O2-C3-C4 -175°; O2-C3-C4-C5 171°; C3-C4-C5-O6 -68°; C4-C5-O6-H18 -37°; C3-C4-O7-C8 -176°; hydrogen bond O6-H···O7 2.21 Å | 4.5 |
| 5 | C1-O2-C3-C4 178°; O2-C3-C4-C5 52°; C3-C4-C5-O6 -69°; C4-C5-O6-H18 47°; C3-C4-O7-C8 151°; hydrogen bond O6-H···O2 1.91 Å | 8.3 |

COCC(COC)(OC)OC:

| conformer | shape | ΔE (kJ/mol) |
| --- | --- | --- |
| 1 | C1-O2-C3-C4 87°; O2-C3-C4-C5 53°; C3-C4-C5-O6 63°; C4-C5-O6-C7 -174°; C3-C4-O8-C9 -171° | 0.0 |
| 2 | C1-O2-C3-C4 177°; O2-C3-C4-C5 -52°; C3-C4-C5-O6 -50°; C4-C5-O6-C7 -92°; C3-C4-O8-C9 -176° | 8.5 |
| 3 | C1-O2-C3-C4 -96°; O2-C3-C4-C5 172°; C3-C4-C5-O6 -55°; C4-C5-O6-C7 -87°; C3-C4-O8-C9 57° | 9.3 |
| 4 | C1-O2-C3-C4 -177°; O2-C3-C4-C5 171°; C3-C4-C5-O6 43°; C4-C5-O6-C7 81°; C3-C4-O8-C9 61° | 13.2 |
| 5 | C1-O2-C3-C4 -81°; O2-C3-C4-C5 -43°; C3-C4-C5-O6 -169°; C4-C5-O6-C7 -179°; C3-C4-O8-C9 177° | 17.6 |

COCC(Cl)(OC)OC:

| conformer | shape | ΔE (kJ/mol) |
| --- | --- | --- |
| 1 | C1-O2-C3-C4 75°; O2-C3-C4-Cl5 165°; C3-C4-O6-C7 49°; C3-C4-O8-C9 175° | 0.0 |
| 2 | C1-O2-C3-C4 176°; O2-C3-C4-Cl5 171°; C3-C4-O6-C7 174°; C3-C4-O8-C9 47° | 4.3 |
| 3 | C1-O2-C3-C4 175°; O2-C3-C4-Cl5 -59°; C3-C4-O6-C7 -174°; C3-C4-O8-C9 -64° | 8.8 |
| 4 | C1-O2-C3-C4 84°; O2-C3-C4-Cl5 176°; C3-C4-O6-C7 -177°; C3-C4-O8-C9 -62° | 9.9 |
| 5 | C1-O2-C3-C4 92°; O2-C3-C4-Cl5 -179°; C3-C4-O6-C7 -65°; C3-C4-O8-C9 -179° | 13.5 |

COCC(N)(OC)OC:

| conformer | shape | ΔE (kJ/mol) |
| --- | --- | --- |
| 1 | C1-O2-C3-C4 -178°; O2-C3-C4-N5 -46°; C3-C4-N5-H15 34°; C3-C4-O6-C7 -176°; C3-C4-O8-C9 -61° | 0.0 |
| 2 | C1-O2-C3-C4 88°; O2-C3-C4-N5 51°; C3-C4-N5-H15 -75°; C3-C4-O6-C7 -64°; C3-C4-O8-C9 -178° | 1.9 |
| 3 | C1-O2-C3-C4 176°; O2-C3-C4-N5 -63°; C3-C4-N5-H15 167°; C3-C4-O6-C7 56°; C3-C4-O8-C9 60° | 3.1 |
| 4 | C1-O2-C3-C4 87°; O2-C3-C4-N5 52°; C3-C4-N5-H15 -161°; C3-C4-O6-C7 -71°; C3-C4-O8-C9 -65° | 4.5 |
| 5 | C1-O2-C3-C4 -176°; O2-C3-C4-N5 70°; C3-C4-N5-H15 -161°; C3-C4-O6-C7 -52°; C3-C4-O8-C9 -179° | 6.9 |